**Geometry, calculated (isolated molecules, Å, at the energy minimum)**

**C=Cc1c(S(C)(=O)=O)ncc2cncc(/C=N\O)c12, C12H11N3O3S**

30
C=Cc1c(S(C)(=O)=O)ncc2cncc(/C=N\O)c12
H 2.5704 -4.2224 -1.0447
C -2.2401 -1.3288 -1.0677
O 0.2929 -3.3262 0.2703
H -1.9184 -1.0915 -2.0721
N 2.1171 -0.3587 -0.8429
H 3.1657 1.3984 -0.8866
C 1.1470 1.7281 -0.1826
H 3.0764 -2.6547 -1.7543
H 2.2510 3.5855 -0.2421
C 0.9192 -0.9291 -0.5826
N 0.3363 3.9128 0.4024
H -3.3378 1.8108 0.5473
H -1.7849 0.1095 3.6092
C 2.2127 0.9349 -0.6584
O 0.3327 -2.9289 -2.1807
H 3.0580 -2.8736 0.0238
H -3.1682 -1.8684 -0.9501
O -1.4739 0.5546 2.8172
C 1.2962 3.1250 -0.0128
C -0.2175 -0.2816 -0.1415
N -2.6679 0.8897 2.1714
C -1.5052 -1.0008 -0.0066
H -1.8212 -1.2660 0.9923
C -1.1153 1.9732 0.6076
C -0.0914 1.1171 0.1115
C 2.5898 -3.1417 -0.9178
S 0.8830 -2.7008 -0.8767
C -2.4443 1.5254 1.0868
H -1.6156 3.9882 1.0732
C -0.8467 3.3200 0.7072

Rotational constants (GHz): 0.602, 0.283, 0.221

**N=C/C=C\S, C3H5NS**

10
N=C/C=C\S
H 1.9676 -1.5308 -0.5626
H 1.6903 0.5638 -1.2094
H -0.1924 1.9005 -0.6171
C -0.1968 0.8920 -0.2272
C 0.9465 0.0717 -0.5813
S -1.5801 -0.9786 1.3001
H -0.4429 -1.5687 0.8648
N 1.1000 -1.1464 -0.2006
C -1.2564 0.5331 0.5296
H -2.0358 1.2634 0.7037

Rotational constants (GHz): 7.620, 2.999, 2.152

**CCc1ccnc(N)c1, C7H10N2**

19
CCc1ccnc(N)c1
H -1.4509 1.1805 -0.3020
N 1.8649 1.3717 -0.8658
C -1.4600 -2.2288 0.3273
H 1.7135 -1.3442 1.1218
H -2.1843 -2.8568 0.8440
H -0.6043 -2.8453 0.0555
H 0.9716 3.3374 -1.9230
H -0.6402 3.2097 -1.4404
N 0.2016 2.7291 -1.7025
C 0.5653 1.6589 -0.9064
C -0.4059 0.9057 -0.2309
C -1.0247 -1.0591 1.2093
H -0.5949 -1.4404 2.1364
H -1.9152 -1.8660 -0.5934
H -1.8945 -0.4594 1.4795
C 2.2304 0.3043 -0.1463
H 3.2924 0.0946 -0.1303
C -0.0143 -0.1919 0.5143
C 1.3495 -0.5000 0.5528

Rotational constants (GHz): 3.165, 1.156, 0.911